Geometry, computed (gas phase, Å, at the energy minimum):

22
C5H13NO3
H 1.497 -2.325 -0.107
H -3.007 1.549 -0.117
H -1.598 2.299 0.639
H -0.696 -0.713 1.407
H -1.591 0.087 -2.287
H 0.553 0.695 -1.312
O 2.942 -1.384 1.366
O 0.239 -0.896 1.592
C 0.190 0.588 -0.283
H 0.450 1.491 0.270
H 2.435 -1.589 2.157
H -1.259 -1.362 -1.318
H -1.752 2.279 -1.132
O 0.901 -1.673 -0.493
C 0.901 -0.580 0.395
H 2.909 0.002 -0.104
C 2.331 -0.246 0.784
N -1.257 0.421 -0.218
C -1.935 1.707 -0.210
C -1.759 -0.399 -1.316
H 2.335 0.602 1.471
H -2.829 -0.551 -1.186
SMILES: CN(C)CC(O)(O)CO

16
C4H8O4
O 1.375 -0.959 -1.537
O -0.846 -1.461 -1.142
C 0.170 -0.484 -1.029
H -1.274 1.033 -1.469
C -0.284 0.731 -1.797
C -0.475 0.713 2.423
O -0.591 0.511 1.007
H -1.324 1.326 2.697
H 1.920 -1.198 -0.774
O 1.315 -0.673 1.082
H 0.459 1.219 2.652
C 0.376 -0.218 0.470
H -0.312 0.468 -2.851
H 0.416 1.550 -1.650
H -0.422 -2.316 -1.020
H -0.503 -0.242 2.939
SMILES: COC(=O)C(C)(O)O

19
C5H7F3O4
C 0.604 -0.838 -0.447
O -1.144 0.769 -0.663
C -0.866 -0.444 -0.220
H -2.580 2.156 -0.939
F 0.366 0.768 1.897
O 0.786 -1.015 -1.835
C 1.599 0.241 -0.054
O 0.841 -2.016 0.242
F 2.192 -0.338 2.164
C 1.607 0.591 1.412
H -2.781 1.177 0.543
H 2.592 -0.111 -0.322
H -0.021 -2.335 0.547
O -1.661 -1.211 0.267
H 1.380 1.144 -0.617
H -3.164 0.470 -1.040
C -2.517 1.164 -0.511
F 2.272 1.736 1.612
H 0.496 -1.909 -2.036
SMILES: COC(=O)C(O)(O)CC(F)(F)F